## Calculated geometry (isolated molecules, Å, at the energy minimum)

### COC/C=N/CC(F)F, C5H9F2NO

18
COC/C=N/CC(F)F
H -0.721 -0.599 -1.417
F -2.357 -1.485 2.724
H 0.927 1.960 -0.902
H 3.332 -0.632 -1.239
C 0.628 1.149 -1.572
H -1.100 0.062 2.808
F -0.317 -1.544 1.940
N -0.908 0.648 0.227
H 2.838 0.766 -0.257
O 1.731 0.363 -1.963
H 0.221 1.577 -2.489
C -1.898 -0.239 0.798
C -0.420 0.317 -0.895
H -2.125 -1.109 0.173
H 1.896 -0.737 -0.199
H -2.815 0.320 0.982
C 2.482 -0.082 -0.848
C -1.394 -0.736 2.129

Rotational constants (GHz): 3.545, 0.703, 0.612

### COC/C=N/CC1CCC1, C8H15NO

25
COC/C=N/CC1CCC1
H 1.124 2.307 1.614
H -1.274 -1.414 1.627
H -1.865 -3.032 -0.834
H -0.377 -1.038 -1.984
C 3.706 2.583 1.830
H -3.393 -0.994 -2.537
N -0.193 0.235 1.009
C -2.531 -2.172 -0.907
H 3.905 3.122 0.899
C -1.365 -0.606 -1.812
H 3.152 3.242 2.505
H -1.366 0.426 -2.152
H -2.253 -2.201 -3.157
O 2.991 1.394 1.585
H 1.660 -0.462 0.388
H -3.502 -2.437 -0.495
C -0.798 -1.052 0.713
C 1.744 1.663 0.984
H 1.895 2.168 0.019
C -1.840 -0.898 -0.371
C 1.044 0.361 0.767
C -2.481 -1.547 -2.319
H 4.648 2.306 2.292
H -0.049 -1.793 0.400
H -2.582 -0.160 -0.064

Rotational constants (GHz): 4.749, 0.424, 0.405